# Deprotonation enthalpies, computed (isolated molecules, 298.15 K, machine-learned potential, ±1.8 kJ/mol)

## NCOC(=O)CN

ion formed	atom	deprotonation enthalpy (kJ/mol)
N[CH-]C(=O)OCN	C	1552.2
[NH-]CC(=O)OCN	N	1596.6

## CN=C(C)B(O)O

ion formed	atom	deprotonation enthalpy (kJ/mol)
CN=C(C)B([O-])O	O	1488.5